Bond dissociation enthalpies, computed (isolated molecules, 298.15 K, some bonds left out, ±1.9 kJ/mol)

C=CC1CCCC1CC:

| bond | radicals formed | bond dissociation enthalpy (kJ/mol) |
| --- | --- | --- |
| C-H | [CH]=CC1CCCC1CC + [H] | 465.0 |
| C-H | C=[C]C1CCCC1CC + [H] | 451.4 |
| C-H | [CH2]CC1CCCC1C=C + [H] | 423.6 |
| C-H | C=CC1CCCC1[CH]C + [H] | 412.4 |
| C-C | [CH]=C + CCC1[CH]CCC1 | 410.3 |
| C-H | C=CC1CCC[C]1CC + [H] | 406.0 |
| C-H | C=CC1CC[CH]C1CC + [H] | 404.2 |
| C-H | C=CC1[CH]CCC1CC + [H] | 404.2 |
| C-H | C=CC1C[CH]CC1CC + [H] | 402.3 |
| C-C | [CH2]C1CCCC1C=C + [CH3] | 374.9 |
| C-C | C=CC1[CH]CCC1 + [CH2]C | 360.1 |
| C-H | C=C[C]1CCCC1CC + [H] | 345.7 |

CS(=O)N1CC1O:

| bond | radicals formed | bond dissociation enthalpy (kJ/mol) |
| --- | --- | --- |
| C-O | CS(=O)N1[CH]C1 + [OH] | 437.1 |
| C-H | CS(=O)N1[CH]C1O + [H] | 435.9 |
| C-H | CS(=O)N1C[C]1O + [H] | 434.9 |
| C-H | [CH2]S(=O)N1CC1O + [H] | 432.9 |
| C-S | [CH3] + O=[S]N1CC1O | 237.5 |
| N-S | C[S]=O + OC1C[N]1 | 230.9 |

COC1NC1C(=O)O:

| bond | radicals formed | bond dissociation enthalpy (kJ/mol) |
| --- | --- | --- |
| O-H | COC1NC1C([O])=O + [H] | 465.0 |
| C-O | COC1NC1[C]=O + [OH] | 462.8 |
| C-H | COC1N[C]1C(=O)O + [H] | 435.5 |
| C-H | CO[C]1NC1C(=O)O + [H] | 433.0 |
| N-H | COC1[N]C1C(=O)O + [H] | 420.9 |
| C-C | COC1[CH]N1 + O=[C]O | 418.8 |
| C-H | [CH2]OC1NC1C(=O)O + [H] | 409.6 |
| C-O | C[O] + O=C(O)C1[CH]N1 | 396.1 |